# Proton affinities, calculated (isolated molecules, 298.15 K, ±0.02 eV)

## CCc1ccncc1SC

ion formed: atom; proton affinity (eV)
- CCc1cc[nH+]cc1SC: N; 9.833
- CCc1ccncc1[SH+]C: S; 8.608

## O=C(Cc1ccc(F)cc1)OO[N+](=O)[O-]

- O=[N+]([O-])OOC(=[OH+])Cc1ccc(F)cc1: O; 8.081